**Conformers (calculated, gas phase, atoms numbered as in the SMILES, hydrogens last, ±0.4 kJ/mol)**

C[S@@](=O)[C@@H]1O[C@H]1C=O:

conformer: shape | energy above the lowest (kJ/mol)
1: C1-S2-C4-O5 -61°; O5-C6-C7-O8 -156° | 0.0
2: C1-S2-C4-O5 158°; O5-C6-C7-O8 -159° | 6.5

C[S@@](=O)[C@H]1O[C@@H]1C=O:

1: C1-S2-C4-O5 72°; O5-C6-C7-O8 152° | 0.0
2: C1-S2-C4-O5 76°; O5-C6-C7-O8 -21° | 6.7

C[S@@](=O)[C@H]1O[C@H]1C=O:

1: C1-S2-C4-O5 -158°; O5-C6-C7-O8 178° | 0.0
2: C1-S2-C4-O5 69°; O5-C6-C7-O8 -154° | 3.4

C[S@@](=O)[C@@H]1O[C@@H]1CCl:

1: C1-S2-C4-O5 -65°; O5-C6-C7-Cl8 -160° | 0.0
2: C1-S2-C4-O5 -59°; O5-C6-C7-Cl8 85° | 1.1
3: C1-S2-C4-O5 164°; O5-C6-C7-Cl8 -160° | 2.5
4: C1-S2-C4-O5 159°; O5-C6-C7-Cl8 84° | 9.9

C[S@@](=O)[C@@H]1O[C@H]1CCl:

1: C1-S2-C4-O5 -60°; O5-C6-C7-Cl8 158° | 0.0
2: C1-S2-C4-O5 -58°; O5-C6-C7-Cl8 50° | 0.0
3: C1-S2-C4-O5 -57°; O5-C6-C7-Cl8 -81° | 1.8
4: C1-S2-C4-O5 160°; O5-C6-C7-Cl8 158° | 5.8

C[S@@](=O)[C@@H]1O[C@@H]1N:

1: C1-S2-C4-O5 -61°; O5-C6-N7-H13 83°; hydrogen bond N7-H···O3 2.00 Å | 0.0
2: C1-S2-C4-O5 -55°; O5-C6-N7-H13 168°; hydrogen bond N7-H···O3 2.00 Å | 11.0
3: C1-S2-C4-O5 155°; O5-C6-N7-H13 -33° | 13.2